Conformers of C=C[C@H](N/C=C\c1ccccc1)OC (calculated, isolated molecules, atoms numbered as in the SMILES, hydrogens last, from a machine-learned potential, ±0.004 eV):

conformer: shape | ΔE (eV)
1: C1-C2-C3-N4 -20°; C2-C3-N4-C5 152°; C3-N4-C5-C6 159°; C5-C6-C7-C8 -146°; C2-C3-O13-C14 -170° | 0.000
2: C1-C2-C3-N4 -18°; C2-C3-N4-C5 178°; C3-N4-C5-C6 152°; C5-C6-C7-C8 37°; C2-C3-O13-C14 68° | 0.007
3: C1-C2-C3-N4 -15°; C2-C3-N4-C5 -59°; C3-N4-C5-C6 158°; C5-C6-C7-C8 36°; C2-C3-O13-C14 -169° | 0.052
4: C1-C2-C3-N4 127°; C2-C3-N4-C5 -50°; C3-N4-C5-C6 161°; C5-C6-C7-C8 -148°; C2-C3-O13-C14 -171° | 0.059
5: C1-C2-C3-N4 11°; C2-C3-N4-C5 173°; C3-N4-C5-C6 -157°; C5-C6-C7-C8 -34°; C2-C3-O13-C14 63° | 0.095